## Electron affinities of radicals, calculated (isolated molecules, 298.15 K, ±0.6 kcal/mol)

radical: anion, electron affinity (kcal/mol)
[CH2]S(=O)(=O)c1ccc(P(C)C)s1: [CH2-]S(=O)(=O)c1ccc(P(C)C)s1, 58.3
[CH2]S(=O)(=O)c1ccc(-c2ccc(F)cc2)s1: [CH2-]S(=O)(=O)c1ccc(-c2ccc(F)cc2)s1, 59.4
[CH2]S(=O)(=O)c1ccc(-c2ccco2)s1: [CH2-]S(=O)(=O)c1ccc(-c2ccco2)s1, 58.6
[CH2]S(=O)(=O)c1ccc(Br)s1: [CH2-]S(=O)(=O)c1ccc(Br)s1, 60.8